Conformers (calculated, gas phase, atoms numbered as in the SMILES, hydrogens last, ±0.004 eV)

**CS[C@@H]1C[C@@H]1[SiH3]**

| conformer | shape | ΔE (eV) |
| --- | --- | --- |
| 1 | C1-S2-C3-C4 156° | 0.000 |
| 2 | C1-S2-C3-C4 -70° | 0.028 |

**O=[N+]([O-])[C@@H]1CCC=C[C@H]1Cl**

| conformer | shape | ΔE (eV) |
| --- | --- | --- |
| 1 | O1-N2-C4-C5 74° | 0.000 |
| 2 | O1-N2-C4-C5 121° | 0.015 |